Calculated conformers (gas phase, atoms numbered as in the SMILES, hydrogens last, ±0.004 eV)

CSc1cnncc1/N=C/c1n[nH]c(/N=N/c2conn2)c1S:

conformer,shape,relative energy (eV)
1,C1-S2-C3-C4 127°; C7-C8-N9-C10 -43°; N9-C10-C11-N12 -178°; N13-C14-N15-N16 -179°; N15-N16-C17-C18 179°,0.000
2,C1-S2-C3-C4 -120°; C7-C8-N9-C10 -114°; N9-C10-C11-N12 -178°; N13-C14-N15-N16 -178°; N15-N16-C17-C18 -179°,0.032
3,C1-S2-C3-C4 -120°; C7-C8-N9-C10 -115°; N9-C10-C11-N12 -178°; N13-C14-N15-N16 0°; N15-N16-C17-C18 0°,0.032
4,C1-S2-C3-C4 -120°; C7-C8-N9-C10 -111°; N9-C10-C11-N12 -177°; N13-C14-N15-N16 1°; N15-N16-C17-C18 -180°,0.066
5,C1-S2-C3-C4 -121°; C7-C8-N9-C10 -114°; N9-C10-C11-N12 -178°; N13-C14-N15-N16 0°; N15-N16-C17-C18 180°,0.078

CSc1cnncc1/N=C\c1n[nH]c(/N=N/c2conn2)c1S:

conformer,shape,relative energy (eV)
1,C1-S2-C3-C4 -120°; C7-C8-N9-C10 -95°; N9-C10-C11-N12 1°; N13-C14-N15-N16 -1°; N15-N16-C17-C18 179°,0.000
2,C1-S2-C3-C4 -120°; C7-C8-N9-C10 -105°; N9-C10-C11-N12 17°; N13-C14-N15-N16 178°; N15-N16-C17-C18 -179°,0.025
3,C1-S2-C3-C4 -121°; C7-C8-N9-C10 -92°; N9-C10-C11-N12 -2°; N13-C14-N15-N16 180°; N15-N16-C17-C18 179°,0.028
4,C1-S2-C3-C4 -54°; C7-C8-N9-C10 111°; N9-C10-C11-N12 -22°; N13-C14-N15-N16 1°; N15-N16-C17-C18 -180°,0.049
5,C1-S2-C3-C4 117°; C7-C8-N9-C10 109°; N9-C10-C11-N12 -30°; N13-C14-N15-N16 -1°; N15-N16-C17-C18 179°,0.072